# Calculated geometry (isolated molecules, Å, at the energy minimum)

## OCC/C=N\CC(F)F, C5H9F2NO

18
OCC/C=N\CC(F)F
O -0.107 -0.650 -1.896
C -1.183 -1.304 -1.257
C -1.000 -1.388 0.259
C -1.177 -0.039 0.898
N -0.308 0.838 1.205
C 1.098 0.596 0.951
C 1.651 1.822 0.273
F 1.088 1.953 -0.966
F 2.986 1.682 0.086
H -0.107 0.283 -1.664
H -2.137 -0.823 -1.493
H -1.207 -2.309 -1.672
H -0.026 -1.823 0.474
H -1.763 -2.055 0.664
H -2.210 0.246 1.097
H 1.326 -0.264 0.319
H 1.614 0.491 1.906
H 1.463 2.744 0.817

Rotational constants (GHz): 2.576, 1.004, 0.837

## CC[C@H](O)[C@@H](O)CSC, C6H14O2S

23
CC[C@H](O)[C@@H](O)CSC
C -2.582 1.296 -1.513
C -1.574 0.739 -0.517
C -0.366 0.131 -1.203
O -0.836 -0.876 -2.083
C 0.630 -0.485 -0.231
O 1.600 -1.131 -1.041
C 1.289 0.541 0.677
S 2.630 -0.160 1.668
C 1.669 -1.135 2.840
H -2.130 2.077 -2.124
H -3.439 1.725 -0.997
H -2.934 0.512 -2.178
H -2.044 -0.032 0.098
H -1.242 1.534 0.152
H 0.162 0.906 -1.776
H -0.060 -1.366 -2.372
H 0.095 -1.230 0.371
H 2.336 -1.371 -0.466
H 0.565 1.002 1.348
H 1.751 1.323 0.073
H 2.376 -1.558 3.548
H 0.969 -0.497 3.376
H 1.134 -1.944 2.350

Rotational constants (GHz): 2.523, 0.648, 0.578

## COCCC[C@H](Br)C(=O)O, C6H11BrO3

21
COCCC[C@H](Br)C(=O)O
C 1.235 0.932 -1.879
O 0.078 0.771 -1.088
C 0.154 1.517 0.112
C -1.042 1.153 0.961
C -1.007 -0.256 1.555
C -0.917 -1.364 0.522
Br -1.453 -3.066 1.338
C 0.482 -1.608 0.008
O 1.492 -1.305 0.588
O 0.475 -2.258 -1.167
H 2.122 0.577 -1.344
H 1.380 1.981 -2.150
H 1.093 0.344 -2.782
H 0.151 2.587 -0.121
H 1.088 1.281 0.636
H -1.110 1.863 1.786
H -1.942 1.280 0.355
H -0.164 -0.361 2.238
H -1.918 -0.410 2.132
H -1.596 -1.227 -0.313
H 1.399 -2.431 -1.386

Rotational constants (GHz): 1.666, 0.566, 0.472

## CCC(=O)O[C@H](C)CS(C)(=O)=O, C7H14O4S

26
CCC(=O)O[C@H](C)CS(C)(=O)=O
C -0.304 3.158 1.809
C -0.182 2.542 0.429
C 0.403 1.162 0.465
O 0.692 0.545 1.459
O 0.575 0.685 -0.788
C 0.960 -0.688 -0.916
C 2.042 -0.756 -1.974
C -0.251 -1.510 -1.334
S -1.632 -1.567 -0.208
C -0.970 -2.243 1.280
O -2.558 -2.513 -0.758
O -2.063 -0.225 0.063
H -0.946 2.552 2.444
H 0.668 3.229 2.293
H -0.729 4.157 1.739
H 0.435 3.148 -0.236
H -1.155 2.443 -0.055
H 1.345 -1.029 0.043
H 2.367 -1.785 -2.120
H 2.898 -0.161 -1.665
H 1.670 -0.367 -2.920
H 0.034 -2.546 -1.513
H -0.690 -1.108 -2.249
H -0.530 -3.214 1.066
H -1.827 -2.360 1.940
H -0.252 -1.546 1.705

Rotational constants (GHz): 1.111, 0.626, 0.483

## COC(=O)N1CCN(C(F)(F)F)CC1, C7H11F3N2O2

25
COC(=O)N1CCN(C(F)(F)F)CC1
C 2.028 3.154 1.827
O 1.665 1.941 1.162
C 0.342 1.678 1.201
O -0.465 2.392 1.755
N 0.034 0.536 0.523
C -1.308 0.004 0.681
C -1.728 -0.717 -0.583
N -0.736 -1.750 -0.892
C -1.142 -2.629 -1.903
F -1.316 -2.041 -3.111
F -0.239 -3.592 -2.086
F -2.305 -3.201 -1.597
C 0.579 -1.152 -1.134
C 1.036 -0.435 0.121
H 1.541 4.005 1.361
H 1.745 3.111 2.875
H 3.105 3.226 1.724
H -1.340 -0.695 1.523
H -1.978 0.832 0.890
H -2.693 -1.191 -0.427
H -1.812 0.000 -1.408
H 0.536 -0.442 -1.968
H 1.286 -1.940 -1.377
H 1.192 -1.170 0.917
H 1.972 0.078 -0.070

Rotational constants (GHz): 1.978, 0.308, 0.285

## CP(C)[C@H]1CCC[C@@H](C(=O)Nc2ccncc2)[C@H]1F, C14H20FN2OP

39
CP(C)[C@H]1CCC[C@@H](C(=O)Nc2ccncc2)[C@H]1F
C 3.418 -3.249 -1.591
P 1.698 -2.616 -1.748
C 0.885 -3.786 -0.585
C 1.865 -1.135 -0.632
C 2.635 -0.010 -1.330
C 2.781 1.218 -0.437
C 1.425 1.715 0.048
C 0.672 0.587 0.763
C -0.606 1.112 1.402
O -0.609 1.490 2.558
N -1.697 1.161 0.577
C -2.977 1.638 0.871
C -3.367 2.139 2.111
C -4.680 2.575 2.251
N -5.603 2.554 1.288
C -5.207 2.070 0.107
C -3.928 1.607 -0.151
C 0.518 -0.628 -0.143
F -0.252 -0.274 -1.273
H 4.110 -2.602 -2.128
H 3.469 -4.237 -2.049
H 3.734 -3.327 -0.549
H 0.975 -4.792 -0.993
H 1.341 -3.770 0.407
H -0.177 -3.564 -0.497
H 2.416 -1.453 0.263
H 2.104 0.263 -2.245
H 3.619 -0.371 -1.631
H 3.297 2.011 -0.978
H 3.401 0.967 0.429
H 1.541 2.552 0.735
H 0.833 2.066 -0.801
H 1.275 0.260 1.613
H -1.558 0.813 -0.359
H -2.675 2.186 2.933
H -5.003 2.967 3.207
H -5.953 2.051 -0.676
H -3.674 1.227 -1.132
H -0.044 -1.412 0.365

Rotational constants (GHz): 0.739, 0.155, 0.142